## Binding of pairs of molecules, calculated (gas phase, best geometry found, against the relaxed molecules far apart, from a machine-learned potential, ±0.4 kJ/mol)

pair	binding energy (kJ/mol)	closest contact
dimethyl ether, COC with isobutane, CC(C)C	11	H···H 2.43 Å
NC[C@@H]1CS1 with methane, C	4	H···H 2.45 Å
C#C/C=N/CF with furan, c1ccoc1	14	H···O 2.58 Å
CC(=S)CN with hydrogen fluoride, F	60	N···H 1.66 Å
NCN=C=S with acetylene, C#C	22	H···C 2.67 Å
C=CSC with acetaldehyde, CC=O	22	H···O 2.42 Å
[SiH3]/C=C/Br with hydrogen chloride, Cl	12	Br···H 2.64 Å
methylphosphine, CP with cyclopentadiene, C1=CCC=C1	13	H···H 2.57 Å
FC[C@@H]1CS1 with chlorobenzene, Clc1ccccc1	19	H···C 2.84 Å
nitromethane, C[N+](=O)[O-] with indole, c1ccc2[nH]ccc2c1	30	O···H 2.63 Å
acetylene, C#C with furan, c1ccoc1	10	H···C 2.73 Å
N/N=C/[C@@H]1CO1 with c1cnc[nH]1	35	O···H 2.09 Å

23
COC and CC(C)C, binding energy 11 kJ/mol
C -0.603 -2.059 1.583
O -1.429 -1.630 0.528
C -2.381 -0.695 0.976
H 0.115 -2.763 1.172
H -0.063 -1.217 2.029
H -1.186 -2.553 2.367
H -2.977 -0.398 0.118
H -1.895 0.191 1.398
H -3.035 -1.130 1.738
C -0.315 1.023 -1.519
C 0.785 0.820 -0.486
C 1.677 2.051 -0.391
C 1.604 -0.421 -0.815
H 0.120 1.183 -2.508
H -0.928 1.893 -1.281
H -0.961 0.148 -1.571
H 0.311 0.663 0.487
H 2.167 2.239 -1.348
H 2.455 1.920 0.362
H 1.100 2.939 -0.132
H 0.963 -1.300 -0.878
H 2.110 -0.299 -1.775
H 2.367 -0.604 -0.057

17
NC[C@@H]1CS1 and C, binding energy 4 kJ/mol
N 1.656 0.462 -0.249
C 0.424 1.102 0.195
C -0.799 0.697 -0.593
C -1.122 1.412 -1.847
S -2.266 1.761 -0.483
H 1.821 0.655 -1.228
H 1.587 -0.543 -0.154
H 0.276 0.864 1.248
H 0.540 2.184 0.126
H -1.033 -0.361 -0.571
H -0.486 2.242 -2.125
H -1.547 0.854 -2.669
C 0.190 -2.264 1.669
H 1.044 -1.657 1.961
H -0.706 -1.650 1.655
H 0.359 -2.685 0.681
H 0.063 -3.072 2.383

19
C#C/C=N/CF and c1ccoc1, binding energy 14 kJ/mol
C -1.644 -1.817 -2.642
C -1.681 -0.819 -1.966
C -1.694 0.401 -1.215
N -2.032 0.395 0.012
C -2.010 1.622 0.732
F -1.632 2.724 -0.022
H -1.620 -2.705 -3.223
H -1.396 1.306 -1.738
H -3.010 1.818 1.114
H -1.297 1.523 1.548
C 2.132 -1.434 0.433
C 3.018 -0.357 0.768
C 2.233 0.634 1.252
O 0.926 0.258 1.245
C 0.885 -1.007 0.741
H 2.391 -2.391 0.017
H 4.087 -0.328 0.660
H 2.436 1.621 1.625
H -0.093 -1.443 0.660